## Computed reaction energies (gas phase, 298.15 K, from a machine-learned potential, ±0.8 kcal/mol)

| reaction | ΔH (kcal/mol) |
| --- | --- |
| CN(C)c1ccc2ccc(Cl)nc2c1 + O[N+](=O)[O-] = CN(C)c1cc2nc(Cl)ccc2cc1[N+](=O)[O-] + O | -24.0 |
| CN(C)c1ccc2ccc(Cl)nc2c1 + ClCl = CN(C)c1cc2nc(Cl)ccc2cc1Cl + Cl | -26.6 |
| CN(C)c1ccc2ccc(O)nc2c1 + ClCl = CN(C)c1cc(Cl)c2ccc(O)nc2c1 + Cl | -29.6 |
| CN(C)c1ccc2ccc(O)nc2c1 + ClCl = CN(CCl)c1ccc2ccc(O)nc2c1 + Cl | -32.9 |